**Geometry, computed (isolated molecules, Å, at the energy minimum)**

36
C11H14N6O5
C -3.862 0.235 1.381
C -4.264 -1.990 0.763
C 3.885 1.747 -1.527
C 1.125 -0.438 -2.342
N -0.132 -0.057 1.658
C 1.820 0.613 -1.540
N 0.823 -1.695 -1.858
N -0.765 0.756 -0.485
H -2.496 0.038 3.819
H 5.903 2.435 -1.704
C 0.122 0.361 0.410
N 0.756 -0.303 -3.578
C -2.393 0.287 1.056
H -3.267 -2.125 0.335
H 3.442 2.573 -2.093
O 3.179 0.547 -1.840
C -1.719 -0.590 3.379
N 0.270 -2.332 -2.787
H -4.083 0.920 2.200
H 5.407 1.305 -2.972
H 3.794 1.962 -0.462
H -4.947 -1.680 -0.031
O -4.257 -1.044 1.818
C 1.562 0.389 -0.037
C -1.404 -0.105 1.991
O 2.462 0.258 0.748
H -4.418 0.552 0.495
H 5.749 0.711 -1.343
C 5.326 1.535 -1.912
H -2.144 -1.596 3.292
O 0.207 -1.497 -3.898
H 0.185 -0.571 3.635
O -0.592 -0.573 4.208
H 1.387 1.582 -1.819
H -4.600 -2.931 1.187
N -2.061 0.720 -0.148
SMILES: CCO[C@H](C(=O)c1nnc(COC)c(CO)n1)c1nnon1